A relaxed molecule: calculated positions (pm); atoms in no particular order

| atom | x (pm) | y (pm) | z (pm) |
| --- | --- | --- | --- |
| C1 | -228.3 | 164.5 | 77.7 |
| C2 | -98.2 | 88.7 | 75.8 |
| H3 | -226.0 | 254.2 | 16.3 |
| F4 | 62.0 | -14.7 | -256.3 |
| C5 | 113.2 | 51.9 | -38.6 |
| H6 | -307.0 | 98.6 | 41.5 |
| O7 | -73.8 | -1.5 | 154.0 |
| H8 | 68.7 | -336.9 | 18.4 |
| N9 | 97.7 | -186.7 | -120.1 |
| C10 | 126.5 | -245.4 | 9.5 |
| H11 | -37.6 | 191.2 | -90.8 |
| C12 | 92.4 | -63.0 | -133.3 |
| H13 | -251.4 | 191.1 | 180.4 |
| N14 | -8.0 | 128.1 | -18.7 |
| H15 | 101.8 | -180.7 | 93.7 |
| H16 | 189.6 | 117.3 | -80.4 |
| H17 | 231.9 | -272.8 | 13.2 |
| H18 | 146.4 | 15.7 | 58.0 |

SMILES: C/N=C(/F)CNC(C)=O